Bonds broken and formed, computed (isolated molecules, 298.15 K, bond dissociation enthalpies in kJ/mol, from a machine-learned potential, ±2 kJ/mol):

COCCC(=NO)OC(C)=O + S → COCS + CC(=O)OC(C)=NO; broken C-C in COCCC(=NO)OC(C)=O 317, S-H in S 380; formed C-S in COCS 303, C-H in CC(=O)OC(C)=NO 379; ΔH 697 - 682 = 15 kJ/mol